Reaction thermochemistry, computed (gas phase, 298.15 K, machine-learned potential, ±0.6 kcal/mol)

| reaction | type | ΔH (kcal/mol) | ΔG (kcal/mol) |
| --- | --- | --- | --- |
| NC1C(=O)OC(S)C1Cl + Cl (hydrogen chloride) ⇌ NC1CC(S)OC1=O + ClCl (chlorine) | reverse of the chlorination of a saturated carbon | 27.2 | 26.8 |
| NC1(Cl)CC(S)OC1=O + Cl (hydrogen chloride) ⇌ NC1CC(S)OC1=O + ClCl (chlorine) | reverse of the chlorination of a saturated carbon | 32.4 | 31.4 |
| COc1nc(F)[nH]c1Cl + Cl (hydrogen chloride) ⇌ COc1c[nH]c(F)n1 + ClCl (chlorine) | reverse of the chlorination of the aromatic ring | 24.5 | 24.3 |
| Fc1nc(OCCl)c[nH]1 + Cl (hydrogen chloride) ⇌ COc1c[nH]c(F)n1 + ClCl (chlorine) | reverse of the chlorination of a saturated carbon | 30.7 | 29.8 |
| COc1nc(F)[nH]c1[N+](=O)[O-] + O (water) ⇌ COc1c[nH]c(F)n1 + O[N+](=O)[O-] (nitric acid) | reverse of the nitration of the aromatic ring with nitric acid | 28.6 | 26.9 |
| NC(N)C(=O)OC(Cl)Cl + Cl (hydrogen chloride) ⇌ NC(N)C(=O)OCCl + ClCl (chlorine) | reverse of the chlorination of a saturated carbon | 25.3 | 24.7 |
| NC(N)C(=O)OCO + Cl (hydrogen chloride) ⇌ NC(N)C(=O)OCCl + O (water) | reverse of the exchange of chlorine for hydroxyl | 3.0 | 1.9 |
| NC(N)(Cl)C(=O)OCCl + Cl (hydrogen chloride) ⇌ NC(N)C(=O)OCCl + ClCl (chlorine) | reverse of the chlorination of a saturated carbon | 33.7 | 32.6 |
| CC(=O)OCCl + NCN ⇌ NC(N)C(=O)OCCl + C (methane) | reverse of the exchange of groups with methane | -4.8 | -2.3 |
| CN(C)C(C=O)CO + [H][H] (hydrogen) ⇌ CN(C)C(CO)CO | reverse of the loss of hydrogen from the alcohol | -19.1 | -9.3 |
| CN(C)C(CO)C(O)Cl + Cl (hydrogen chloride) ⇌ CN(C)C(CO)CO + ClCl (chlorine) | reverse of the chlorination of a saturated carbon | 33.5 | 33.4 |
| CC(CO)N(C)C + CO (methanol) ⇌ CN(C)C(CO)CO + C (methane) | reverse of the exchange of groups with methane | -5.7 | -2.8 |
| CN(CCl)C(CO)CO + Cl (hydrogen chloride) ⇌ CN(C)C(CO)CO + ClCl (chlorine) | reverse of the chlorination of a saturated carbon | 34.5 | 34.0 |
| SCSC(Cl)Cl + Cl (hydrogen chloride) ⇌ SCSCCl + ClCl (chlorine) | reverse of the chlorination of a saturated carbon | 23.9 | 23.2 |
| OCSCS + Cl (hydrogen chloride) ⇌ SCSCCl + O (water) | reverse of the exchange of chlorine for hydroxyl | -4.8 | -5.0 |
| SC(Cl)SCCl + Cl (hydrogen chloride) ⇌ SCSCCl + ClCl (chlorine) | reverse of the chlorination of a saturated carbon | 25.6 | 25.1 |
| O=S(CS)CCl + O (water) ⇌ SCSCCl + OO (hydrogen peroxide) | reverse of the oxidation of the sulfur atom with hydrogen peroxide | 49.2 | 47.9 |
| CC(O)CCC(O)Br ⇌ CC(=O)CCC(O)Br + [H][H] (hydrogen) | reverse of the hydrogenation of the C=O bond | 12.7 | 2.2 |
| CC(=O)CC=CO + Br (hydrogen bromide) ⇌ CC(=O)CCC(O)Br | reverse of the loss of hydrogen bromide | -15.9 | -5.5 |
| CC(O)(C#N)CCC(O)Br ⇌ CC(=O)CCC(O)Br + C#N (hydrogen cyanide) | reverse of the addition of hydrogen cyanide to the carbonyl group | 8.9 | -3.3 |
| CC(=O)CCC(=O)Br + [H][H] (hydrogen) ⇌ CC(=O)CCC(O)Br | reverse of the loss of hydrogen from the alcohol | -11.9 | -2.9 |
| CC (ethane) + O=COC1CCCC1 ⇌ CC(=O)OC1CCCC1 (acetoxycyclopentane) + C (methane) | reverse of the exchange of groups with methane | -9.8 | -9.6 |
| CC(=O)OC1CCCC1Cl + Cl (hydrogen chloride) ⇌ CC(=O)OC1CCCC1 (acetoxycyclopentane) + ClCl (chlorine) | reverse of the chlorination of a saturated carbon | 30.9 | 30.1 |
| CC(=O)OC1CCC(Cl)C1 + Cl (hydrogen chloride) ⇌ CC(=O)OC1CCCC1 (acetoxycyclopentane) + ClCl (chlorine) | reverse of the chlorination of a saturated carbon | 31.5 | 30.3 |
| CC(=O)O (acetic acid) + OC1CCCC1 (hydroxycyclopentane) ⇌ CC(=O)OC1CCCC1 (acetoxycyclopentane) + O (water) | reverse of the hydrolysis of the C(=O)-O bond | -4.3 | -2.9 |
| CNC(=O)CC(=O)OCl + O (water) ⇌ O=C(O)CC(=O)OCl + CN (methylamine) | reverse of the condensation of the acid with methylamine | 10.1 | 9.3 |
| O=C(O)C(Cl)C(=O)OCl + Cl (hydrogen chloride) ⇌ O=C(O)CC(=O)OCl + ClCl (chlorine) | reverse of the chlorination of a saturated carbon | 20.2 | 19.5 |
| COC(=O)CC(=O)OCl + O (water) ⇌ O=C(O)CC(=O)OCl + CO (methanol) | reverse of the esterification with methanol | 5.4 | 4.2 |
| CC(=O)O (acetic acid) + CC(=O)OCl ⇌ O=C(O)CC(=O)OCl + C (methane) | reverse of the exchange of groups with methane | 2.6 | 5.5 |